## Computed enthalpies of homolysis (isolated molecules, 298.15 K, some bonds left out, ±1.9 kJ/mol)

### CC(=O)NC1NC1C

| bond | radicals formed | enthalpy of homolysis (kJ/mol) |
| --- | --- | --- |
| C-C | methyl radical, [CH3] + CC1NC1N[C]=O | 370 |
| C-N | acetyl radical, C[C]=O + CC1NC1[NH] | 377 |
| C-C | CC(=O)NC1[CH]N1 + methyl radical, [CH3] | 401 |
| N-H | CC(=O)NC1[N]C1C + hydrogen atom, [H] | 407 |
| C-H | [CH2]C(=O)NC1NC1C + hydrogen atom, [H] | 412 |
| C-H | [CH2]C1NC1NC(C)=O + hydrogen atom, [H] | 413 |
| N-H | CC(=O)[N]C1NC1C + hydrogen atom, [H] | 424 |
| C-H | CC(=O)N[C]1NC1C + hydrogen atom, [H] | 426 |
| C-H | C[C]1NC1NC(C)=O + hydrogen atom, [H] | 428 |
| C-N | CC([NH])=O + CC1[CH]N1 | 431 |

### CC(=O)NC1NC1c1cccs1

| bond | radicals formed | enthalpy of homolysis (kJ/mol) |
| --- | --- | --- |
| C-C | methyl radical, [CH3] + O=[C]NC1NC1c1cccs1 | 374 |
| C-N | acetyl radical, C[C]=O + [NH]C1NC1c1cccs1 | 391 |
| C-H | CC(=O)NC1N[C]1c1cccs1 + hydrogen atom, [H] | 404 |
| N-H | CC(=O)NC1[N]C1c1cccs1 + hydrogen atom, [H] | 410 |
| C-H | [CH2]C(=O)NC1NC1c1cccs1 + hydrogen atom, [H] | 412 |
| C-H | CC(=O)N[C]1NC1c1cccs1 + hydrogen atom, [H] | 431 |
| C-N | CC([NH])=O + [CH]1NC1c1cccs1 | 438 |
| C-C | CC(=O)NC1[CH]N1 + [c]1cccs1 | 480 |
| C-H | CC(=O)NC1NC1c1c[c]cs1 + hydrogen atom, [H] | 482 |
| C-H | CC(=O)NC1NC1c1[c]ccs1 + hydrogen atom, [H] | 486 |
| C-H | CC(=O)NC1NC1c1cc[c]s1 + hydrogen atom, [H] | 491 |

### CC(=O)OC1NC1F

| bond | radicals formed | enthalpy of homolysis (kJ/mol) |
| --- | --- | --- |
| C-O | CC([O])=O + FC1[CH]N1 | 393 |
| C-C | methyl radical, [CH3] + O=[C]OC1NC1F | 399 |
| C-H | [CH2]C(=O)OC1NC1F + hydrogen atom, [H] | 413 |
| N-H | CC(=O)OC1[N]C1F + hydrogen atom, [H] | 431 |
| C-H | CC(=O)OC1N[C]1F + hydrogen atom, [H] | 444 |
| C-H | CC(=O)O[C]1NC1F + hydrogen atom, [H] | 444 |
| C-F | CC(=O)OC1[CH]N1 + fluorine atom, [F] | 497 |